## Vibrations (calculated, isolated molecules, harmonic)

### OB(O)[C@]1(O)NCCCO1, C4H10BNO4

Frequencies (harmonic, cm-1): 66, 107, 145, 208, 225, 300, 328, 366, 406, 441, 487, 521, 553, 555, 599, 682, 699, 752, 827, 868, 922, 930, 968, 1018, 1043, 1048, 1078, 1103, 1136, 1151, 1183, 1243, 1269, 1315, 1330, 1380, 1388, 1411, 1459, 1473, 1480, 1504, 1507, 1522, 3010, 3038, 3051, 3092, 3105, 3122, 3517, 3770, 3808, 3860
Zero-point energy: 103.5 kcal/mol
Entropy at 298.15 K (vibrations below 60 cm^-1 counted as 60): 398.8 J/(mol K)
Rotational constants (GHz): 2.397, 0.989, 0.918

### CC(=O)Cc1cc(Cc2ccccc2)no1, C13H13NO2

Frequencies (harmonic, cm-1): 18, 22, 27, 36, 64, 90, 146, 191, 211, 259, 313, 346, 377, 405, 410, 459, 483, 534, 578, 625, 642, 670, 708, 728, 766, 790, 808, 816, 839, 854, 860, 919, 934, 947, 989, 1007, 1011, 1017, 1019, 1024, 1044, 1050, 1100, 1149, 1172, 1173, 1193, 1200, 1226, 1249, 1292, 1317, 1330, 1345, 1367, 1399, 1456, 1465, 1471, 1481, 1484, 1491, 1528, 1533, 1634, 1652, 1655, 1779, 3045, 3057, 3058, 3108, 3115, 3139, 3169, 3170, 3171, 3187, 3196, 3208, 3271
Zero-point energy: 145.9 kcal/mol
Entropy at 298.15 K (vibrations below 60 cm^-1 counted as 60): 511.0 J/(mol K)
Rotational constants (GHz): 0.885, 0.287, 0.252

### CC(=O)OCNC(=O)NCO, C5H10N2O4

Frequencies (harmonic, cm-1): 36, 52, 56, 90, 98, 128, 152, 216, 286, 344, 348, 436, 496, 508, 536, 568, 616, 621, 709, 725, 792, 859, 914, 987, 1044, 1047, 1076, 1082, 1094, 1141, 1204, 1243, 1287, 1312, 1344, 1408, 1413, 1441, 1448, 1480, 1484, 1487, 1505, 1511, 1563, 1759, 1784, 3068, 3083, 3116, 3144, 3151, 3184, 3199, 3616, 3627, 3795
Zero-point energy: 106.8 kcal/mol
Entropy at 298.15 K (vibrations below 60 cm^-1 counted as 60): 459.3 J/(mol K)
Rotational constants (GHz): 2.875, 0.466, 0.456

### NCCC(=O)O/N=C/[N+](=O)[O-], C4H7N3O4

Frequencies (harmonic, cm-1): 31, 56, 83, 86, 139, 158, 231, 264, 281, 305, 327, 416, 487, 545, 623, 645, 721, 754, 828, 867, 906, 916, 948, 996, 1053, 1073, 1127, 1133, 1204, 1243, 1286, 1357, 1384, 1395, 1435, 1444, 1510, 1609, 1662, 1673, 1855, 3013, 3070, 3097, 3119, 3226, 3518, 3603
Zero-point energy: 82.5 kcal/mol
Entropy at 298.15 K (vibrations below 60 cm^-1 counted as 60): 444.9 J/(mol K)
Rotational constants (GHz): 2.950, 0.438, 0.394

### NCCC(=O)O/N=C\[N+](=O)[O-], C4H7N3O4

Frequencies (harmonic, cm-1): 15, 24, 47, 90, 112, 148, 192, 279, 299, 301, 353, 464, 505, 562, 597, 636, 689, 810, 836, 866, 896, 912, 928, 984, 1026, 1076, 1112, 1126, 1204, 1241, 1303, 1357, 1398, 1400, 1436, 1454, 1511, 1615, 1663, 1682, 1861, 3011, 3059, 3095, 3111, 3256, 3515, 3601
Zero-point energy: 82.4 kcal/mol
Entropy at 298.15 K (vibrations below 60 cm^-1 counted as 60): 448.2 J/(mol K)
Rotational constants (GHz): 2.759, 0.491, 0.458

### C[C@H](CS(C)(=O)=O)OC(=O)CC1CCC1, C10H18O4S

Frequencies (harmonic, cm-1): 18, 34, 41, 56, 95, 105, 118, 161, 170, 184, 220, 228, 258, 272, 307, 335, 347, 383, 420, 438, 461, 483, 538, 599, 639, 716, 717, 775, 801, 811, 873, 888, 891, 918, 929, 938, 968, 973, 978, 986, 996, 1064, 1089, 1100, 1130, 1157, 1163, 1190, 1197, 1213, 1231, 1241, 1259, 1260, 1271, 1280, 1282, 1299, 1352, 1360, 1371, 1374, 1408, 1423, 1426, 1447, 1452, 1461, 1463, 1484, 1492, 1505, 1506, 1519, 1777, 3040, 3047, 3051, 3052, 3066, 3070, 3070, 3071, 3086, 3092, 3115, 3126, 3135, 3136, 3139, 3150, 3173, 3182
Zero-point energy: 174.6 kcal/mol
Entropy at 298.15 K (vibrations below 60 cm^-1 counted as 60): 546.1 J/(mol K)
Rotational constants (GHz): 1.118, 0.232, 0.206